Computed effects of one substituent (gas phase, 298.15 K, ±2 kJ/mol)

**Bond dissociation enthalpy**

substituent	molecule	product	bond dissociation enthalpy (kJ/mol)
acetyl	C#CCCOCOCC(C)=O	C#CCCOC[O] + [CH2]C(C)=O	326.2
dihydroxyboryl	C#CCCOCOCB(O)O	C#CCCOC[O] + [CH2]B(O)O	337.5
H	C#CCCOCOC	C#CCCOC[O] + [CH3]	348.7
methylsulfonyl	C#CCCOCOCS(C)(=O)=O	C#CCCOC[O] + [CH2]S(C)(=O)=O	358.1
propargyl	C#CCCOCOCCC#C	C#CC[CH2] + C#CCCOC[O]	360.1
2-oxopropyl	C#CCCOCOCCC(C)=O	C#CCCOC[O] + [CH2]CC(C)=O	361.0

substituent	molecule	product	bond dissociation enthalpy (kJ/mol)
carbamoyl	NC(=O)c1ccc(C2CCC2)cc1	NC(=O)c1[c]cc(C2CCC2)cc1 + [H]	462.6
hydroxymethyl	OCc1ccc(C2CCC2)cc1	OCc1[c]cc(C2CCC2)cc1 + [H]	470.8
amino	(4-aminophenyl)cyclobutane (Nc1ccc(C2CCC2)cc1)	Nc1[c]cc(C2CCC2)cc1 + [H]	471.4
difluoromethyl	FC(F)c1ccc(C2CCC2)cc1	FC(F)c1[c]cc(C2CCC2)cc1 + [H]	472.0
propynyl	CC#Cc1ccc(C2CCC2)cc1	CC#Cc1[c]cc(C2CCC2)cc1 + [H]	474.9
trifluoromethoxy	FC(F)(F)Oc1ccc(C2CCC2)cc1	FC(F)(F)Oc1[c]cc(C2CCC2)cc1 + [H]	476.1
trifluoromethyl	(4-(trifluoromethyl)phenyl)cyclobutane (FC(F)(F)c1ccc(C2CCC2)cc1)	FC(F)(F)c1[c]cc(C2CCC2)cc1 + [H]	476.5
nitro	(4-nitrophenyl)cyclobutane (O=[N+]([O-])c1ccc(C2CCC2)cc1)	O=[N+]([O-])c1[c]cc(C2CCC2)cc1 + [H]	481.9

**Deprotonation enthalpy**

substituent	molecule	product	deprotonation enthalpy (kJ/mol)
nitro	CC(=O)NCCC(C)[N+](=O)[O-]	CC(=O)NCC[C-](C)[N+](=O)[O-]	1431.0
formyl	CC(=O)NCCC(C)C=O	CC(=O)NCC[C-](C)C=O	1448.3
acetyl	CC(=O)NCCC(C)C(C)=O	CC(=O)NCC[C-](C)C(C)=O	1471.5
carboxy	CC(=O)NCCC(C)C(=O)O	CC(=O)NCC[C-](C)C(=O)O	1478.7
methylsulfonyl	CC(=O)NCCC(C)S(C)(=O)=O	CC(=O)NCC[C-](C)S(C)(=O)=O	1500.2
carbamoyl	CC(=O)NCCC(C)C(N)=O	CC(=O)NCC[C-](C)C(N)=O	1518.2
methoxycarbonyl	COC(=O)C(C)CCNC(C)=O	COC(=O)[C-](C)CCNC(C)=O	1526.1
cyano	CC(=O)NCCC(C)C#N	CC(=O)NCC[C-](C)C#N	1529.8